**Enthalpies of homolysis, computed (isolated molecules, 298.15 K, from a machine-learned potential, ±1.9 kJ/mol)**

OB(O)CCl:

| bond | radicals formed | enthalpy of homolysis (kJ/mol) |
| --- | --- | --- |
| B-O | hydroxyl radical, [OH] + O[B]CCl | 624.3 |
| C-B | O[B]O + [CH2]Cl | 432.0 |
| C-Cl | [CH2]B(O)O + chlorine atom, [Cl] | 339.5 |
| O-H | [O]B(O)CCl + hydrogen atom, [H] | 488.5 |
| C-H | OB(O)[CH]Cl + hydrogen atom, [H] | 387.5 |

C#CCC(=O)CC#C:

| bond | radicals formed | enthalpy of homolysis (kJ/mol) |
| --- | --- | --- |
| C-C | [C]#C + C#CCC([CH2])=O | 491.2 |
| C-C | C#C[CH2] + C#CC[C]=O | 303.8 |
| C-H | [C]#CCC(=O)CC#C + hydrogen atom, [H] | 559.2 |
| C-H | C#C[CH]C(=O)CC#C + hydrogen atom, [H] | 354.8 |

CCCC(=O)NCF:

| bond | radicals formed | enthalpy of homolysis (kJ/mol) |
| --- | --- | --- |
| C-C | methyl radical, [CH3] + [CH2]CC(=O)NCF | 376.2 |
| C-C | ethyl radical, [CH2]C + [CH2]C(=O)NCF | 358.7 |
| C-C | [CH2]CC + O=[C]NCF | 371.2 |
| C-N | CCC[C]=O + [NH]CF | 399.8 |
| C-N | CCCC([NH])=O + [CH2]F | 422.4 |
| C-F | [CH2]NC(=O)CCC + fluorine atom, [F] | 457.2 |
| C-H | [CH2]CCC(=O)NCF + hydrogen atom, [H] | 425.7 |
| C-H | C[CH]CC(=O)NCF + hydrogen atom, [H] | 416.8 |
| C-H | CC[CH]C(=O)NCF + hydrogen atom, [H] | 399.4 |
| N-H | CCCC(=O)[N]CF + hydrogen atom, [H] | 458.7 |
| C-H | CCCC(=O)N[CH]F + hydrogen atom, [H] | 413.7 |

CCC(O)CNC(C)=O:

| bond | radicals formed | enthalpy of homolysis (kJ/mol) |
| --- | --- | --- |
| C-C | methyl radical, [CH3] + [CH2]C(O)CNC(C)=O | 379.2 |
| C-C | ethyl radical, [CH2]C + CC(=O)NC[CH]O | 350.6 |
| C-O | CC[CH]CNC(C)=O + hydroxyl radical, [OH] | 412.5 |
| C-C | CC[CH]O + [CH2]NC(C)=O | 347.3 |
| C-N | [CH2]C(O)CC + CC([NH])=O | 412.0 |
| C-N | CCC(O)C[NH] + acetyl radical, C[C]=O | 403.3 |
| C-C | CCC(O)CN[C]=O + methyl radical, [CH3] | 373.6 |
| C-H | [CH2]CC(O)CNC(C)=O + hydrogen atom, [H] | 425.2 |
| C-H | C[CH]C(O)CNC(C)=O + hydrogen atom, [H] | 418.9 |
| C-H | CC[C](O)CNC(C)=O + hydrogen atom, [H] | 387.3 |
| O-H | CCC([O])CNC(C)=O + hydrogen atom, [H] | 445.4 |
| C-H | CCC(O)[CH]NC(C)=O + hydrogen atom, [H] | 394.6 |
| N-H | CCC(O)C[N]C(C)=O + hydrogen atom, [H] | 448.2 |
| C-H | [CH2]C(=O)NCC(O)CC + hydrogen atom, [H] | 412.5 |